# Conformers (calculated, gas phase, atoms numbered as in the SMILES, hydrogens last, ±0.4 kJ/mol)

## CN(C)[C@H]1CCC(=O)[C@@H]([N+](=O)[O-])C1

conformer	shape	energy above the lowest (kJ/mol)
1	C1-N2-C4-C5 -72°; C7-C9-N10-O11 -90°	0.0
2	C1-N2-C4-C5 -56°; C7-C9-N10-O11 87°	0.7
3	C1-N2-C4-C5 -50°; C7-C9-N10-O11 -24°	11.4
4	C1-N2-C4-C5 -77°; C7-C9-N10-O11 49°	16.0
5	C1-N2-C4-C5 57°; C7-C9-N10-O11 -142°	16.3

## COC(=O)[C@H]1C[C@H](C(=O)O)CCC1=O

conformer	shape	energy above the lowest (kJ/mol)
1	C1-O2-C3-O4 -5°; O2-C3-C5-C6 157°; C6-C7-C8-O9 -128°; C7-C8-O10-H22 179°	0.0
2	C1-O2-C3-O4 1°; O2-C3-C5-C6 -167°; C6-C7-C8-O9 -13°; C7-C8-O10-H22 179°	1.7
3	C1-O2-C3-O4 1°; O2-C3-C5-C6 92°; C6-C7-C8-O9 -10°; C7-C8-O10-H22 179°	2.2
4	C1-O2-C3-O4 0°; O2-C3-C5-C6 83°; C6-C7-C8-O9 -109°; C7-C8-O10-H22 -179°	3.1
5	C1-O2-C3-O4 4°; O2-C3-C5-C6 -43°; C6-C7-C8-O9 2°; C7-C8-O10-H22 -179°	4.5